**Conformers, computed (gas phase, atoms numbered as in the SMILES, hydrogens last, from a machine-learned potential, ±0.4 kJ/mol)**

C#CCCC(=O)/C=C/C(F)(F)F

conformer,shape,ΔE (kJ/mol)
1,C2-C3-C4-C5 -180°; C3-C4-C5-O6 0°; C4-C5-C7-C8 -180°; C7-C8-C9-F10 0°,0.00
2,C2-C3-C4-C5 180°; C3-C4-C5-O6 0°; C4-C5-C7-C8 0°; C7-C8-C9-F10 121°,0.96
3,C2-C3-C4-C5 -70°; C3-C4-C5-O6 -17°; C4-C5-C7-C8 1°; C7-C8-C9-F10 2°,4.78
4,C2-C3-C4-C5 -69°; C3-C4-C5-O6 -73°; C4-C5-C7-C8 -10°; C7-C8-C9-F10 121°,5.41
5,C2-C3-C4-C5 -64°; C3-C4-C5-O6 -86°; C4-C5-C7-C8 178°; C7-C8-C9-F10 120°,5.46

C#CCCC(=O)/C=C\C(F)(F)F

conformer,shape,ΔE (kJ/mol)
1,C2-C3-C4-C5 177°; C3-C4-C5-O6 -11°; C4-C5-C7-C8 -72°; C7-C8-C9-F10 -139°,0.00
2,C2-C3-C4-C5 -180°; C3-C4-C5-O6 -1°; C4-C5-C7-C8 -142°; C7-C8-C9-F10 -85°,2.04
3,C2-C3-C4-C5 179°; C3-C4-C5-O6 -3°; C4-C5-C7-C8 -166°; C7-C8-C9-F10 171°,2.40
4,C2-C3-C4-C5 64°; C3-C4-C5-O6 58°; C4-C5-C7-C8 -53°; C7-C8-C9-F10 -25°,2.93
5,C2-C3-C4-C5 -180°; C3-C4-C5-O6 6°; C4-C5-C7-C8 -35°; C7-C8-C9-F10 -168°,3.11

C#CCCC(=O)/C=C/CC(=O)O

conformer,shape,ΔE (kJ/mol)
1,C2-C3-C4-C5 -178°; C3-C4-C5-O6 1°; C4-C5-C7-C8 0°; C7-C8-C9-C10 -130°; C8-C9-C10-O11 -9°,0.00
2,C2-C3-C4-C5 180°; C3-C4-C5-O6 -1°; C4-C5-C7-C8 174°; C7-C8-C9-C10 127°; C8-C9-C10-O11 7°,3.39
3,C2-C3-C4-C5 73°; C3-C4-C5-O6 15°; C4-C5-C7-C8 -1°; C7-C8-C9-C10 -134°; C8-C9-C10-O11 -14°,4.23
4,C2-C3-C4-C5 180°; C3-C4-C5-O6 -1°; C4-C5-C7-C8 178°; C7-C8-C9-C10 -4°; C8-C9-C10-O11 -14°,5.52

C#CCCC(=O)/C=C\CC(=O)O

conformer,shape,ΔE (kJ/mol)
1,C2-C3-C4-C5 179°; C3-C4-C5-O6 0°; C4-C5-C7-C8 -155°; C7-C8-C9-C10 -94°; C8-C9-C10-O11 -102°; hydrogen bond O12-H···O6 1.78 Å,0.00
2,C2-C3-C4-C5 -69°; C3-C4-C5-O6 -16°; C4-C5-C7-C8 -154°; C7-C8-C9-C10 -94°; C8-C9-C10-O11 -103°; hydrogen bond O12-H···O6 1.77 Å,1.51
3,C2-C3-C4-C5 -70°; C3-C4-C5-O6 -16°; C4-C5-C7-C8 151°; C7-C8-C9-C10 94°; C8-C9-C10-O11 103°; hydrogen bond O12-H···O6 1.78 Å,2.50
4,C2-C3-C4-C5 -70°; C3-C4-C5-O6 -21°; C4-C5-C7-C8 151°; C7-C8-C9-C10 94°; C8-C9-C10-O11 103°; hydrogen bond O12-H···O6 1.78 Å,2.57
5,C2-C3-C4-C5 57°; C3-C4-C5-O6 -123°; C4-C5-C7-C8 -147°; C7-C8-C9-C10 -96°; C8-C9-C10-O11 -104°; hydrogen bond O12-H···O6 1.77 Å,3.74

C#CCCC(=O)/C=C/CN

conformer,shape,ΔE (kJ/mol)
1,C2-C3-C4-C5 -180°; C3-C4-C5-O6 0°; C4-C5-C7-C8 0°; C7-C8-C9-N10 0°; C8-C9-N10-H20 60°,0.00
2,C2-C3-C4-C5 180°; C3-C4-C5-O6 1°; C4-C5-C7-C8 176°; C7-C8-C9-N10 -5°; C8-C9-N10-H20 -70°,0.59
3,C2-C3-C4-C5 -180°; C3-C4-C5-O6 0°; C4-C5-C7-C8 1°; C7-C8-C9-N10 -126°; C8-C9-N10-H20 69°,1.02
4,C2-C3-C4-C5 -180°; C3-C4-C5-O6 0°; C4-C5-C7-C8 180°; C7-C8-C9-N10 0°; C8-C9-N10-H20 59°,1.02
5,C2-C3-C4-C5 -180°; C3-C4-C5-O6 -1°; C4-C5-C7-C8 1°; C7-C8-C9-N10 -3°; C8-C9-N10-H20 -69°,1.39

C#CCCC(=O)/C=C\OC(F)(F)F

conformer,shape,ΔE (kJ/mol)
1,C2-C3-C4-C5 -180°; C3-C4-C5-O6 0°; C4-C5-C7-C8 2°; C7-C8-O9-C10 179°; C8-O9-C10-F11 61°,0.00
2,C2-C3-C4-C5 -71°; C3-C4-C5-O6 -11°; C4-C5-C7-C8 8°; C7-C8-O9-C10 -176°; C8-O9-C10-F11 -60°,3.83
3,C2-C3-C4-C5 177°; C3-C4-C5-O6 101°; C4-C5-C7-C8 -4°; C7-C8-O9-C10 177°; C8-O9-C10-F11 -60°,6.15
4,C2-C3-C4-C5 -65°; C3-C4-C5-O6 -73°; C4-C5-C7-C8 -6°; C7-C8-O9-C10 -166°; C8-O9-C10-F11 -61°,7.41